Computed heats of reaction (gas phase, 298.15 K, machine-learned potential, ±0.03 eV)

reaction                                                                                              type                               reaction enthalpy (eV)  Gibbs energy of reaction (eV)  log10 K
NC(=O)c1cccnc1 (3-carbamoylpyridine) + ClCl (chlorine) = NC(=O)c1ccc(Cl)nc1 + Cl (hydrogen chloride)  chlorination of the aromatic ring  -1.322                  -1.301                         22.0
NCc1cccnc1 (3-aminomethylpyridine) + C (methane) = CN (methylamine) + Cc1cccnc1 (3-methylpyridine)    exchange of groups with methane    0.178                   0.075                          -1.3